Effects of one substituent (calculated, isolated molecules, 298.15 K, ±2 kJ/mol)

**Bond dissociation enthalpy**

| substituent | molecule | product | bond dissociation enthalpy (kJ/mol) |
| --- | --- | --- | --- |
| formyl | O=CCNc1cccc(Cc2ccccc2)c1 | O=CCNc1[c]c(Cc2ccccc2)ccc1 + [H] | 473 |
| vinyl | C=CCNc1cccc(Cc2ccccc2)c1 | C=CCNc1[c]c(Cc2ccccc2)ccc1 + [H] | 469 |
| hydroxy | OCNc1cccc(Cc2ccccc2)c1 | OCNc1[c]c(Cc2ccccc2)ccc1 + [H] | 463 |
| ethyl | CCCNc1cccc(Cc2ccccc2)c1 | CCCNc1[c]c(Cc2ccccc2)ccc1 + [H] | 472 |
| methylthio | CSCNc1cccc(Cc2ccccc2)c1 | CSCNc1[c]c(Cc2ccccc2)ccc1 + [H] | 467 |
| isopropyl | CC(C)CNc1cccc(Cc2ccccc2)c1 | CC(C)CNc1[c]c(Cc2ccccc2)ccc1 + [H] | 469 |
| hydroxymethyl | OCCNc1cccc(Cc2ccccc2)c1 | OCCNc1[c]c(Cc2ccccc2)ccc1 + [H] | 468 |
| fluoro | FCNc1cccc(Cc2ccccc2)c1 | FCNc1[c]c(Cc2ccccc2)ccc1 + [H] | 473 |

| substituent | molecule | product | bond dissociation enthalpy (kJ/mol) |
| --- | --- | --- | --- |
| methylsulfonyl | CS(=O)(=O)CC(O)(C#N)C(F)(F)F | CS(=O)(=O)[CH]C(O)(C#N)C(F)(F)F + [H] | 434 |
| 4-aminophenyl | N#CC(O)(Cc1ccc(N)cc1)C(F)(F)F | N#CC(O)([CH]c1ccc(N)cc1)C(F)(F)F + [H] | 382 |
| cyclobutyl | N#CC(O)(CC1CCC1)C(F)(F)F | N#CC(O)([CH]C1CCC1)C(F)(F)F + [H] | 421 |
| H | CC(O)(C#N)C(F)(F)F | [CH2]C(O)(C#N)C(F)(F)F + [H] | 441 |
| mercapto | N#CC(O)(CS)C(F)(F)F | N#CC(O)([CH]S)C(F)(F)F + [H] | 396 |
| fluoromethyl | N#CC(O)(CCF)C(F)(F)F | N#CC(O)([CH]CF)C(F)(F)F + [H] | 431 |

**Proton affinity**

| substituent | molecule | product | proton affinity (kJ/mol) |
| --- | --- | --- | --- |
| mercapto | O=C(CC(F)(F)F)OCS | [OH+]=C(CC(F)(F)F)OCS | 791 |
| phenyl | O=C(CC(F)(F)F)OCc1ccccc1 | [OH+]=C(CC(F)(F)F)OCc1ccccc1 | 818 |
| H | COC(=O)CC(F)(F)F | COC(=[OH+])CC(F)(F)F | 794 |
| chloro | O=C(CC(F)(F)F)OCCl | [OH+]=C(CC(F)(F)F)OCCl | 772 |
| cyclopropyl | O=C(CC(F)(F)F)OCC1CC1 | [OH+]=C(CC(F)(F)F)OCC1CC1 | 817 |
| isopropyl | CC(C)COC(=O)CC(F)(F)F | CC(C)COC(=[OH+])CC(F)(F)F | 813 |
| methylsulfonyl | CS(=O)(=O)COC(=O)CC(F)(F)F | CS(=O)(=O)COC(=[OH+])CC(F)(F)F | 796 |
| carboxy | O=C(O)COC(=O)CC(F)(F)F | O=C(O)COC(=[OH+])CC(F)(F)F | 800 |